# Reaction energies (computed, isolated molecules, 298.15 K, ±0.6 kcal/mol)

reaction: reaction enthalpy (kcal/mol); Gibbs energy of reaction (kcal/mol)
CC1CCC(Br)CC1 + ClCl (chlorine) ⇌ CC1(Cl)CCC(Br)CC1 + Cl (hydrogen chloride): -34.3; -33.1
CC1CCC(Br)CC1 + N (ammonia) ⇌ CC1CCC(N)CC1 + Br (hydrogen bromide): 5.7; 6.3
CC1CCC(Br)CC1 + ClCl (chlorine) ⇌ CC1CCC(Cl)(Br)CC1 + Cl (hydrogen chloride): -28.6; -27.7
CC1CCC(Br)CC1 + Cl (hydrogen chloride) ⇌ CC1CCC(Cl)CC1 + Br (hydrogen bromide): 1.9; 1.9